**Bond lengths and angles of C=C/C=C\C(=O)CC(C)C, calculated (isolated molecules, atoms numbered as in the SMILES, hydrogens last)**

{"bond": "C1=C2", "length_angstrom": 1.340}
{"bond": "C2-C3", "length_angstrom": 1.451}
{"bond": "C3=C4", "length_angstrom": 1.348}
{"bond": "C4-C5", "length_angstrom": 1.483}
{"bond": "C5=O6", "length_angstrom": 1.217}
{"bond": "C5-C7", "length_angstrom": 1.515}
{"bond": "C7-C8", "length_angstrom": 1.521}
{"bond": "C8-C9", "length_angstrom": 1.524}
{"bond": "C8-C10", "length_angstrom": 1.524}

{"angle": "C1-C2-C3", "value_degrees": 120.9}
{"angle": "C2-C3-C4", "value_degrees": 127.6}
{"angle": "C3-C4-C5", "value_degrees": 126.4}
{"angle": "C4-C5-O6", "value_degrees": 123.5}
{"angle": "C4-C5-C7", "value_degrees": 114.8}
{"angle": "O6-C5-C7", "value_degrees": 121.8}
{"angle": "C5-C7-C8", "value_degrees": 114.8}
{"angle": "C7-C8-C9", "value_degrees": 111.0}
{"angle": "C7-C8-C10", "value_degrees": 110.1}
{"angle": "C9-C8-C10", "value_degrees": 110.7}